## Computed conformers of CS[C@@H](NC(=O)O)C(=O)O (gas phase, atoms numbered as in the SMILES, hydrogens last, machine-learned potential, ±0.4 kJ/mol)

| conformer | shape | ΔE (kJ/mol) |
| --- | --- | --- |
| 1 | C1-S2-C3-N4 63°; S2-C3-N4-C5 -106°; C3-N4-C5-O6 5°; N4-C5-O7-H16 -180°; S2-C3-C8-O9 -106° | 0.00 |
| 2 | C1-S2-C3-N4 146°; S2-C3-N4-C5 -82°; C3-N4-C5-O6 -5°; N4-C5-O7-H16 179°; S2-C3-C8-O9 -103° | 0.59 |
| 3 | C1-S2-C3-N4 72°; S2-C3-N4-C5 -104°; C3-N4-C5-O6 -6°; N4-C5-O7-H16 179°; S2-C3-C8-O9 99° | 6.71 |
| 4 | C1-S2-C3-N4 172°; S2-C3-N4-C5 59°; C3-N4-C5-O6 13°; N4-C5-O7-H16 -177°; S2-C3-C8-O9 104°; hydrogen bond O10-H···O6 1.71 Å | 10.41 |
| 5 | C1-S2-C3-N4 -68°; S2-C3-N4-C5 -177°; C3-N4-C5-O6 179°; N4-C5-O7-H16 -178°; S2-C3-C8-O9 -90° | 11.72 |